**Bond strengths, calculated (isolated molecules, 298.15 K, some bonds left out, machine-learned potential, ±0.5 kcal/mol)**

**CCNC(=O)c1cccc(S(C)(=O)=O)c1**

bond,radicals formed,bond dissociation enthalpy (kcal/mol)
C-S,CCNC(=O)c1cccc([S](=O)=O)c1 + methyl radical ([CH3]),72.1
C-S,CCNC(=O)c1c[c]ccc1 + C[S](=O)=O,83.3
C-C,methyl radical ([CH3]) + [CH2]NC(=O)c1cccc(S(C)(=O)=O)c1,83.5
C-H,C[CH]NC(=O)c1cccc(S(C)(=O)=O)c1 + hydrogen atom ([H]),92.5
C-N,ethyl radical ([CH2]C) + CS(=O)(=O)c1cccc(C([NH])=O)c1,95.5
C-N,CC[NH] + CS(=O)(=O)c1cccc([C]=O)c1,98.0
C-C,CCN[C]=O + CS(=O)(=O)c1c[c]ccc1,101.8
C-H,[CH2]CNC(=O)c1cccc(S(C)(=O)=O)c1 + hydrogen atom ([H]),102.6
C-H,[CH2]S(=O)(=O)c1cccc(C(=O)NCC)c1 + hydrogen atom ([H]),104.4
N-H,CC[N]C(=O)c1cccc(S(C)(=O)=O)c1 + hydrogen atom ([H]),106.6
C-H,CCNC(=O)c1[c]ccc(S(C)(=O)=O)c1 + hydrogen atom ([H]),112.2
C-H,CCNC(=O)c1[c]c(S(C)(=O)=O)ccc1 + hydrogen atom ([H]),112.6
C-H,CCNC(=O)c1c[c]cc(S(C)(=O)=O)c1 + hydrogen atom ([H]),113.3
C-H,CCNC(=O)c1cc[c]c(S(C)(=O)=O)c1 + hydrogen atom ([H]),114.6

**CN1CCOC(C=O)C1**

bond,radicals formed,bond dissociation enthalpy (kcal/mol)
C-C,CN1C[CH]OCC1 + formyl radical ([CH]=O),80.6
C-N,methyl radical ([CH3]) + O=CC1C[N]CCO1,81.0
C-H,CN1CCOC([C]=O)C1 + hydrogen atom ([H]),89.8
C-H,CN1[CH]C(C=O)OCC1 + hydrogen atom ([H]),92.9
C-H,CN1[CH]COC(C=O)C1 + hydrogen atom ([H]),93.1
C-H,[CH2]N1CCOC(C=O)C1 + hydrogen atom ([H]),93.6
C-H,CN1C[CH]OC(C=O)C1 + hydrogen atom ([H]),97.6

**NC(=O)Nc1ccc(C(F)(F)F)cc1**

bond,radicals formed,bond dissociation enthalpy (kcal/mol)
C-N,N[C]=O + [NH]c1ccc(C(F)(F)F)cc1,82.3
N-H,NC(=O)[N]c1ccc(C(F)(F)F)cc1 + hydrogen atom ([H]),93.8
C-N,amino radical ([NH2]) + O=[C]Nc1ccc(C(F)(F)F)cc1,96.9
C-N,[NH]C(N)=O + FC(F)(F)c1cc[c]cc1,106.5
N-H,[NH]C(=O)Nc1ccc(C(F)(F)F)cc1 + hydrogen atom ([H]),107.0
C-C,NC(=O)Nc1cc[c]cc1 + F[C](F)F,111.9
C-H,NC(=O)Nc1[c]cc(C(F)(F)F)cc1 + hydrogen atom ([H]),113.5
C-H,NC(=O)Nc1c[c]c(C(F)(F)F)cc1 + hydrogen atom ([H]),114.2
C-F,NC(=O)Nc1ccc([C](F)F)cc1 + fluorine atom ([F]),119.7

**CSCO[SiH3]**

bond,radicals formed,bond dissociation enthalpy (kcal/mol)
C-S,C[S] + [CH2]O[SiH3],70.0
C-S,methyl radical ([CH3]) + [SiH3]OC[S],72.7
C-O,[CH2]SC + [O][SiH3],87.9
Si-H,CSCO[SiH2] + hydrogen atom ([H]),90.6
C-H,CS[CH]O[SiH3] + hydrogen atom ([H]),91.5
C-H,[CH2]SCO[SiH3] + hydrogen atom ([H]),95.0
O-Si,CSC[O] + [SiH3],109.3

**CC#CBC[N+](=O)[O-]**

bond,radicals formed,bond dissociation enthalpy (kcal/mol)
C-N,[CH2]BC#CC + O=[N+][O-],54.4
C-H,[CH2]C#CBC[N+](=O)[O-] + hydrogen atom ([H]),89.7
C-H,CC#CB[CH][N+](=O)[O-] + hydrogen atom ([H]),94.5
C-B,[BH]C#CC + [CH2][N+](=O)[O-],100.4
B-H,CC#C[B]C[N+](=O)[O-] + hydrogen atom ([H]),101.9
C-C,methyl radical ([CH3]) + [C]#CBC[N+](=O)[O-],127.8
C-B,[C]#CC + [BH]C[N+](=O)[O-],149.0

**COc1ccc(C(=O)CC2CCC2)cc1**

bond,radicals formed,bond dissociation enthalpy (kcal/mol)
C-O,methyl radical ([CH3]) + [O]c1ccc(C(=O)CC2CCC2)cc1,66.1
C-C,COc1ccc([C]=O)cc1 + [CH2]C1CCC1,83.1
C-C,[CH2]C(=O)c1ccc(OC)cc1 + [CH]1CCC1,85.4
C-H,COc1ccc(C(=O)[CH]C2CCC2)cc1 + hydrogen atom ([H]),91.5
C-H,[CH2]Oc1ccc(C(=O)CC2CCC2)cc1 + hydrogen atom ([H]),98.0
C-H,COc1ccc(C(=O)C[C]2CCC2)cc1 + hydrogen atom ([H]),98.1
C-C,COc1cc[c]cc1 + O=[C]CC1CCC1,99.9
C-H,COc1ccc(C(=O)CC2C[CH]C2)cc1 + hydrogen atom ([H]),100.0
C-H,COc1ccc(C(=O)CC2[CH]CC2)cc1 + hydrogen atom ([H]),100.5
C-O,methoxy radical (C[O]) + O=C(CC1CCC1)c1cc[c]cc1,102.9
C-H,COc1c[c]c(C(=O)CC2CCC2)cc1 + hydrogen atom ([H]),111.5
C-H,COc1[c]cc(C(=O)CC2CCC2)cc1 + hydrogen atom ([H]),112.3

**C=CCN(C)C(=O)CC(C)=O**

bond,radicals formed,bond dissociation enthalpy (kcal/mol)
C-N,allyl radical ([CH2]C=C) + C[N]C(=O)CC(C)=O,77.6
C-C,C=CCN(C)[C]=O + [CH2]C(C)=O,80.8
C-C,[CH2]C(=O)N(C)CC=C + acetyl radical (C[C]=O),81.0
C-H,C=C[CH]N(C)C(=O)CC(C)=O + hydrogen atom ([H]),83.4
C-C,C=CCN(C)C(=O)C[C]=O + methyl radical ([CH3]),86.5
C-N,C=CC[N]C(=O)CC(C)=O + methyl radical ([CH3]),92.8
C-N,C=CC[N]C + CC(=O)C[C]=O,93.8
C-H,[CH2]N(CC=C)C(=O)CC(C)=O + hydrogen atom ([H]),94.1
C-C,vinyl radical ([CH]=C) + [CH2]N(C)C(=O)CC(C)=O,94.5
C-H,C=CCN(C)C(=O)[CH]C(C)=O + hydrogen atom ([H]),95.5
C-H,[CH2]C(=O)CC(=O)N(C)CC=C + hydrogen atom ([H]),96.1
C-H,C=[C]CN(C)C(=O)CC(C)=O + hydrogen atom ([H]),109.0
C-H,[CH]=CCN(C)C(=O)CC(C)=O + hydrogen atom ([H]),111.9

**CCC(=O)NCN**

bond,radicals formed,bond dissociation enthalpy (kcal/mol)
C-N,[CH2]NC(=O)CC + amino radical ([NH2]),83.0
C-C,methyl radical ([CH3]) + [CH2]C(=O)NCN,86.2
C-C,ethyl radical ([CH2]C) + NCN[C]=O,87.2
C-N,CCC([NH])=O + [CH2]N,91.7
C-H,C[CH]C(=O)NCN + hydrogen atom ([H]),93.3
C-H,CCC(=O)N[CH]N + hydrogen atom ([H]),93.6
C-N,CC[C]=O + [NH]CN,96.3
C-H,[CH2]CC(=O)NCN + hydrogen atom ([H]),101.3
N-H,CCC(=O)NC[NH] + hydrogen atom ([H]),101.8
N-H,CCC(=O)[N]CN + hydrogen atom ([H]),107.6